Calculated proton affinities of COC(=O)CC(C)C#N (isolated molecules, 298.15 K, ±2 kJ/mol)

| ion formed | atom | proton affinity (kJ/mol) |
| --- | --- | --- |
| COC(=O)CC(C)C#[NH+] | N | 822.6 |
| COC(=[OH+])CC(C)C#N | O | 822.2 |
| C[OH+]C(=O)CC(C)C#N | O | 755.2 |